## Deprotonation enthalpies of [N-]=[N+]=NCCN, calculated (gas phase, 298.15 K, ±1.8 kJ/mol)

ion formed: atom | deprotonation enthalpy (kJ/mol)
[N-]=[N+]=NCC[NH-]: N | 1618